Distorted molecules, calculated positions (Å) and forces (eV/Å, ±0.009). Atoms in the order of the SMILES, hydrogens last

NC/C(Cc1ccco1)=N/O

Energy above the relaxed shape: 1.335 eV

atom	x (Å)	y (Å)	z (Å)	Fx (eV/Å)	Fy (eV/Å)	Fz (eV/Å)
N1	-0.236	1.425	-2.826	-4.378	-3.638	2.444
C2	-0.877	1.429	-1.335	3.227	3.045	-1.496
C3	0.277	1.184	-0.377	0.434	1.384	1.251
C4	0.996	-0.124	-0.386	-2.497	-1.766	-3.100
C5	0.311	-1.109	0.479	-1.502	0.465	-1.108
C6	0.455	-1.418	1.740	-0.740	-2.680	2.539
C7	-0.578	-2.440	2.112	1.426	2.052	-1.274
C8	-1.310	-2.495	0.982	0.139	-0.627	1.571
O9	-0.840	-1.721	0.027	0.572	0.944	-2.042
N10	0.611	2.111	0.490	-3.004	-0.239	-3.143
O11	1.571	1.753	1.336	1.909	1.494	2.280
H12	0.268	2.224	-2.953	1.226	2.772	-0.369
H13	-1.110	1.407	-3.400	1.474	0.364	0.230
H14	-1.565	0.656	-1.223	-1.203	-1.320	-0.286
H15	-1.344	2.445	-1.146	0.491	-1.332	0.024
H16	1.970	-0.072	-0.019	1.668	0.376	0.053
H17	0.888	-0.554	-1.489	0.787	0.989	2.143
H18	1.240	-1.129	2.353	1.161	0.589	0.935
H19	-0.668	-2.979	3.022	-0.176	-0.177	0.403
H20	-2.159	-3.054	0.755	-1.103	-0.701	-0.434
H21	1.698	2.631	1.809	0.089	-1.992	-0.624

O=[N+]([O-])c1ccc(-c2ccc(Cl)s2)cc1

Energy above the relaxed shape: 1.863 eV

atom	x (Å)	y (Å)	z (Å)	Fx (eV/Å)	Fy (eV/Å)	Fz (eV/Å)
O1	-1.537	-1.079	4.408	0.018	0.012	0.052
N2	-2.081	-1.259	3.328	0.039	0.014	-0.125
O3	-3.177	-1.779	3.177	-0.033	-0.012	0.018
C4	-1.366	-0.823	2.127	-0.070	-0.046	0.158
C5	-0.121	-0.226	2.264	0.058	0.044	-0.183
C6	0.550	0.184	1.125	0.359	0.154	0.181
C7	-0.008	0.004	-0.147	-3.736	-2.110	3.953
C8	0.469	0.324	-1.325	10.339	5.372	-4.747
C9	1.946	1.046	-1.419	-3.246	-1.517	-0.623
C10	2.350	1.349	-2.745	-0.328	-0.299	1.623
C11	1.409	0.966	-3.653	-0.522	-0.252	0.075
Cl12	1.485	1.139	-5.351	-0.114	-0.066	0.120
S13	0.037	0.243	-2.920	-1.501	-0.600	-1.597
C14	-1.266	-0.603	-0.244	-1.008	-0.571	1.130
C15	-1.950	-1.018	0.886	-0.131	-0.049	-0.208
H16	0.302	-0.091	3.246	0.009	0.004	-0.016
H17	1.519	0.649	1.230	-0.021	-0.007	-0.006
H18	2.554	1.271	-0.557	-0.141	-0.076	0.094
H19	3.280	1.821	-3.017	0.020	0.005	0.056
H20	-1.721	-0.755	-1.214	0.020	0.007	0.019
H21	-2.920	-1.485	0.819	-0.011	-0.009	0.026

CC(=O)C[C@H]1CC[C@H](c2ccc(Cl)cc2)C1=O

Energy above the relaxed shape: 2.196 eV

atom	x (Å)	y (Å)	z (Å)	Fx (eV/Å)	Fy (eV/Å)	Fz (eV/Å)
C1	2.598	0.830	3.883	2.717	-4.258	1.511
C2	1.983	0.376	2.622	-1.764	-0.019	-1.404
O3	1.097	-0.481	2.550	1.435	0.944	0.286
C4	2.391	1.180	1.357	-2.556	0.598	1.768
C5	1.683	0.638	0.121	2.606	3.956	0.569
C6	2.169	-0.643	-0.389	-4.117	-2.625	1.119
C7	0.879	-1.007	-1.226	0.641	-4.463	1.829
C8	-0.302	-0.602	-0.375	-1.079	0.175	-1.412
C9	-1.656	-0.500	-1.101	-0.804	0.890	-0.406
C10	-2.822	-0.002	-0.401	5.834	-1.446	1.646
C11	-3.969	0.087	-0.988	-6.598	0.983	-0.936
C12	-4.153	-0.204	-2.349	-0.818	0.320	1.736
Cl13	-5.639	-0.061	-3.121	-1.210	0.199	-0.293
C14	-3.112	-0.674	-3.009	1.335	-1.484	-6.446
C15	-1.877	-0.773	-2.469	3.817	-0.697	2.079
C16	0.214	0.690	0.220	-1.040	-1.678	-0.038
O17	-0.467	1.583	0.614	-0.275	1.334	0.622
H18	3.752	0.566	3.838	-2.070	0.923	-0.104
H19	2.461	1.823	4.119	-0.202	2.204	0.203
H20	2.269	0.182	4.747	-0.029	0.777	-0.961
H21	2.098	2.265	1.613	0.331	-1.490	-0.558
H22	3.429	1.153	1.290	1.879	0.033	-0.368
H23	1.880	1.446	-0.625	-0.070	-0.521	-0.018
H24	2.152	-1.401	0.453	0.452	0.815	-0.855
H25	3.027	-0.735	-0.955	1.827	0.344	-0.945
H26	0.803	-2.149	-1.328	0.340	1.494	-0.238
H27	0.893	-0.630	-2.181	0.013	1.293	-2.123
H28	-0.393	-1.348	0.407	-0.003	0.092	0.443
H29	-2.639	0.199	0.635	-0.439	0.243	0.374
H30	-4.931	0.341	-0.424	1.611	-0.096	-0.693
H31	-3.124	-0.966	-4.202	-0.531	0.862	3.189
H32	-0.989	-1.118	-3.063	-1.234	0.298	0.423